A relaxed molecule: calculated positions (Å); atoms in the order of the SMILES, hydrogens last

Positions:
C1 2.030 0.319 2.176
C2 1.215 -0.399 1.656
C3 0.222 -1.255 1.006
C4 -0.865 -0.467 0.317
C5 -2.231 -0.581 0.850
O6 -2.540 -1.279 1.792
C7 -0.681 0.323 -0.758
C8 0.581 0.558 -1.427
C9 0.682 1.343 -2.508
H10 2.743 0.950 2.645
H11 -0.251 -1.892 1.752
H12 0.724 -1.906 0.288
H13 -2.987 0.025 0.321
H14 -1.549 0.834 -1.166
H15 1.466 0.085 -1.021
H16 1.630 1.509 -2.996
H17 -0.188 1.834 -2.923

SMILES: C#CC/C(C=O)=C\C=C